Bond dissociation enthalpies of C#Cc1cncc(O)n1, computed (isolated molecules, 298.15 K, ±0.5 kcal/mol)

| bond | radicals formed | bond dissociation enthalpy (kcal/mol) |
| --- | --- | --- |
| C-C | [C]#C + Oc1cnc[c]n1 | 134.2 |
| C-H | [C]#Cc1cncc(O)n1 + hydrogen atom, [H] | 132.5 |
| C-O | C#Cc1cnc[c]n1 + hydroxyl radical, [OH] | 114.3 |
| C-H | C#Cc1[c]ncc(O)n1 + hydrogen atom, [H] | 110.3 |
| C-H | C#Cc1cn[c]c(O)n1 + hydrogen atom, [H] | 108.5 |
| O-H | C#Cc1cncc([O])n1 + hydrogen atom, [H] | 96.9 |